## Calculated enthalpies of isomers (isolated molecules, 298.15 K)

### C11H15F3N6OS (±0.9 kcal/mol)

isomer: relative enthalpy (kcal/mol)
CNc1nnc(O)c(C#CN(CS)[C@@H](N)C(F)(F)F)c1CN: 22.8
FC(F)(F)O/C(=N/[C@@H]1CCC[C@@H]2CSCN[C@H]21)c1nn[nH]n1: 0.0

### C12H15NO2 (±0.2 kcal/mol)

C=C[C@@H](CO)O/C=C/c1ccc(N)cc1: 1.5
C=C[C@@H](CO)O/C=C\c1ccc(N)cc1: 0.0

### C9H18N2O2 (±0.2 kcal/mol)

C[C@@H](CC(=O)O)[C@@H]1CCCN[C@@H]1N: 2.4
C[C@@H](CC(=O)O)[C@H]1CCCN[C@@H]1N: 0.6
C[C@@H](CC(=O)O)[C@H]1CCCN[C@H]1N: 2.0
C[C@@H](CC(=O)O)[C@@H]1CCCN[C@H]1N: 0.0

### C2H4O3 (±0.2 kcal/mol)

COC(=O)O: 0.0
CO/C=[O+]/[O-]: 119.4
O=COCO: 11.9
CC(=O)OO: 58.8
C1COOO1: 136.1
[O-]/[O+]=C\CO: 115.9
C1OCOO1: 88.7
O[C@@H]1COO1: 95.2

### C7H8N2O (±0.2 kcal/mol)

N#C/C=N/C(=O)CC1CC1: 0.0
N#C/C=N\C(=O)CC1CC1: 0.4

### C13H17ClO2Si (±0.3 kcal/mol)

C[Si](C)(C)[C@@H]1COC(=O)[C@@H]1c1ccc(Cl)cc1: 1.4
C[Si](C)(C)[C@@H]1COC(=O)[C@H]1c1ccc(Cl)cc1: 0.0

### C12H16ClNO2Si (±0.3 kcal/mol)

C[Si](C)(C)CC(=O)O/N=C/c1ccc(Cl)cc1: 0.0
C[Si](C)(C)CC(=O)O/N=C\c1ccc(Cl)cc1: 2.2

### C9H12N2OS (±0.2 kcal/mol)

C/N=C(/Cc1ccncc1)[S@@](C)=O: 0.3
C/N=C(\Cc1ccncc1)[S@@](C)=O: 0.0